# Tautomers, calculated (gas phase, 298.15 K, from a machine-learned potential, ±0.02 eV)

tautomer A: tautomer B; ΔH (A to B) (eV); ΔG (A to B) (eV)
NCOC(O)C(=O)C(=O)O: NCOC(=O)C(O)C(=O)O; -0.866; -0.832
NCOC(O)=C(O)C(=O)O: NCOC(=O)C(O)C(=O)O; -0.653; -0.706
NCOC(=O)C(=O)C(O)O: NCOC(=O)C(O)C(=O)O; -0.859; -0.819
NCOC(=O)C(O)=C(O)O: NCOC(=O)C(O)C(=O)O; -0.570; -0.572
NCOC(O)=C(O)C(F)(F)F: NCOC(=O)C(O)C(F)(F)F; -1.119; -1.126
NCOC(O)C(=O)C(F)(F)F: NCOC(=O)C(O)C(F)(F)F; -0.944; -0.934
NCOC(O)C(=O)CN: NCOC(=O)C(O)CN; -0.693; -0.642
N=CC(O)C(O)OCN: NCOC(=O)C(O)CN; -0.990; -0.965
NC=C(O)C(O)OCN: NCOC(=O)C(O)CN; -0.991; -0.999
NCOC(O)=C(O)CN: NCOC(=O)C(O)CN; -1.091; -1.088
NCOC(O)C(O)=CO: NCOC(=O)C(O)CO; -1.068; -1.068
NCOC(O)=C(O)CO: NCOC(=O)C(O)CO; -1.277; -1.276
NCOC(O)C(O)C=O: NCOC(=O)C(O)CO; -0.825; -0.797
NCOC(O)C(=O)CO: NCOC(=O)C(O)CO; -0.678; -0.649
NCOC(O)C(=O)Cc1ccccc1: NCOC(=O)C(O)Cc1ccccc1; -0.606; -0.595
NCOC(O)C(O)=Cc1ccccc1: NCOC(=O)C(O)Cc1ccccc1; -0.938; -0.944
NCOC(O)=C(O)Cc1ccccc1: NCOC(=O)C(O)Cc1ccccc1; -1.128; -1.092
NCOC(O)=C(O)c1ccccc1: NCOC(=O)C(O)c1ccccc1; -1.017; -1.047
NCOC(O)C(=O)c1ccccc1: NCOC(=O)C(O)c1ccccc1; -0.499; -0.514
O=C(OCBr)C(O)=C(O)O: O=C(O)C(O)C(=O)OCBr; -0.490; -0.481
O=C(O)C(=O)C(O)OCBr: O=C(O)C(O)C(=O)OCBr; -0.684; -0.665
O=C(OCBr)C(=O)C(O)O: O=C(O)C(O)C(=O)OCBr; -0.840; -0.804
O=C(O)C(O)=C(O)OCBr: O=C(O)C(O)C(=O)OCBr; -0.511; -0.522
O=C(OCCc1ccccc1)C(O)=C(O)O: O=C(O)C(O)C(=O)OCCc1ccccc1; -0.495; -0.476
O=C(O)C(O)=C(O)OCCc1ccccc1: O=C(O)C(O)C(=O)OCCc1ccccc1; -0.644; -0.639
O=C(O)C(=O)C(O)OCCc1ccccc1: O=C(O)C(O)C(=O)OCCc1ccccc1; -0.842; -0.818
O=C(OCCc1ccccc1)C(=O)C(O)O: O=C(O)C(O)C(=O)OCCc1ccccc1; -0.883; -0.822
O=C(O)C(O)=C(O)OCCl: O=C(O)C(O)C(=O)OCCl; -0.557; -0.563
O=C(O)C(=O)C(O)OCCl: O=C(O)C(O)C(=O)OCCl; -0.694; -0.673
O=C(OCCl)C(=O)C(O)O: O=C(O)C(O)C(=O)OCCl; -0.841; -0.806
O=C(O)C(O)C(=O)OC=[N+]([O-])O: O=C(O)C(O)C(=O)OC[N+](=O)[O-]; -0.753; -0.748
O=C(OC[N+](=O)[O-])C(O)=C(O)O: O=C(O)C(O)C(=O)OC[N+](=O)[O-]; -0.516; -0.529
O=C(OC[N+](=O)[O-])C(=O)C(O)O: O=C(O)C(O)C(=O)OC[N+](=O)[O-]; -0.857; -0.837
O=C(O)C(O)=C(O)OC=[N+]([O-])O: O=C(O)C(O)C(=O)OC[N+](=O)[O-]; -1.129; -1.174
O=C(Br)C(O)OC=C(O)O: O=C(O)COC(=O)C(O)Br; -1.526; -1.509
O=C(OC=C(O)O)C(O)Br: O=C(O)COC(=O)C(O)Br; -1.090; -1.078
O=C(O)COC(O)C(=O)Br: O=C(O)COC(=O)C(O)Br; -0.508; -0.521
O=C(O)COC(O)=C(O)Br: O=C(O)COC(=O)C(O)Br; -1.226; -1.245
O=C(C(O)OC=C(O)O)C(F)(F)F: O=C(O)COC(=O)C(O)C(F)(F)F; -1.930; -1.936
O=C(O)COC(O)=C(O)C(F)(F)F: O=C(O)COC(=O)C(O)C(F)(F)F; -1.169; -1.152
O=C(O)COC(O)C(=O)C(F)(F)F: O=C(O)COC(=O)C(O)C(F)(F)F; -0.923; -0.911
O=C(OC=C(O)O)C(O)C(F)(F)F: O=C(O)COC(=O)C(O)C(F)(F)F; -1.096; -1.071